## Calculated geometry (gas phase, Å, at the energy minimum)

23
C6H13O2PS
S -0.27 2.35 -1.56
C 0.07 -0.85 0.26
H -0.70 -3.64 1.23
P 1.00 -2.39 0.03
C 0.32 -3.35 1.45
O -1.41 1.54 0.65
H -0.59 2.04 0.83
C 2.59 -1.87 0.80
H 3.25 -2.73 0.89
C -0.53 -0.24 -0.76
H 3.08 -1.13 0.15
H -2.06 3.68 -0.75
H -0.47 -0.66 -1.76
H 2.44 -1.43 1.79
H -0.00 -0.41 1.26
H 0.92 -4.25 1.59
C -1.60 3.54 -1.72
H 0.34 -2.77 2.38
H -1.14 4.47 -2.07
H -2.32 3.18 -2.45
C -1.27 1.06 -0.64
H -2.25 1.00 -1.13
O 0.61 2.86 -0.46

Structure: CP(C)/C=C/[C@@H](O)[S@@](C)=O